Electron affinities of radicals, calculated (isolated molecules, 298.15 K, ±0.6 kcal/mol):

radical: anion | electron affinity (kcal/mol)
O=C(O)c1ccc2c(c1)[N]C=C2Br: O=C(O)c1ccc2c(Br)c[n-]c2c1 | 71.5
[O]C(=O)c1ccc2c(Br)c[nH]c2c1: O=C([O-])c1ccc2c(Br)c[nH]c2c1 | 84.1